Conformers of CC(C)c1ncc(C(=O)O)c2c1[C@@H](NN)S[C@H](C)C2, computed (isolated molecules, atoms numbered as in the SMILES, hydrogens last, ±0.1 kcal/mol)

{"conformer": "1", "shape": "C1-C2-C4-N5 58°; C6-C7-C8-O9 163°; C7-C8-O10-H28 178°; C12-C13-N14-N15 -161°; C13-N14-N15-H31 -80°", "delta_e_kcal_per_mol": 0.00}
{"conformer": "2", "shape": "C1-C2-C4-N5 63°; C6-C7-C8-O9 -28°; C7-C8-O10-H28 -178°; C12-C13-N14-N15 179°; C13-N14-N15-H31 85°", "delta_e_kcal_per_mol": 0.24}
{"conformer": "3", "shape": "C1-C2-C4-N5 46°; C6-C7-C8-O9 -27°; C7-C8-O10-H28 -177°; C12-C13-N14-N15 -170°; C13-N14-N15-H31 -76°", "delta_e_kcal_per_mol": 1.42}
{"conformer": "4", "shape": "C1-C2-C4-N5 53°; C6-C7-C8-O9 160°; C7-C8-O10-H28 178°; C12-C13-N14-N15 -65°; C13-N14-N15-H31 82°", "delta_e_kcal_per_mol": 3.30}
{"conformer": "5", "shape": "C1-C2-C4-N5 -62°; C6-C7-C8-O9 32°; C7-C8-O10-H28 177°; C12-C13-N14-N15 70°; C13-N14-N15-H31 -80°", "delta_e_kcal_per_mol": 4.01}